Geometry and vibrations, calculated (isolated molecules, Å, at the energy minimum)

N#CCCC(=O)/C=C/CCO, C8H11NO2:

22
C8H11NO2
N 2.09 -0.57 -4.61
C 2.11 0.11 -3.68
C 2.10 0.96 -2.49
C 1.24 0.35 -1.39
C 1.24 1.23 -0.16
O 1.87 2.27 -0.14
C 0.46 0.82 1.02
C -0.28 -0.29 1.08
C -1.09 -0.70 2.28
C -2.56 -0.85 1.94
O -2.67 -1.87 0.97
H 3.13 1.08 -2.14
H 1.74 1.95 -2.76
H 0.21 0.23 -1.74
H 1.60 -0.64 -1.12
H 0.52 1.50 1.87
H -0.34 -0.96 0.23
H -0.97 0.03 3.08
H -0.73 -1.66 2.64
H -2.95 0.10 1.56
H -3.11 -1.11 2.85
H -3.59 -1.97 0.72

Vibrational wavenumbers, cm⁻¹: 31, 53, 69, 75, 109, 128, 154, 200, 252, 259, 294, 344, 368, 466, 497, 544, 579, 625, 774, 824, 858, 876, 923, 959, 1013, 1036, 1068, 1082, 1099, 1115, 1180, 1188, 1219, 1251, 1285, 1315, 1319, 1326, 1335, 1380, 1410, 1451, 1470, 1476, 1479, 1532, 1693, 1733, 2299, 3014, 3040, 3056, 3061, 3087, 3097, 3100, 3134, 3170, 3180, 3864
Zero-point energy: 4.886 eV
Entropy at 298.15 K (vibrations below 60 cm^-1 counted as 60): 470.4 J/(mol K)
Rotational constants (GHz): 1.639, 0.437, 0.354

N#CCCC(=O)/C=C\CCO, C8H11NO2:

22
C8H11NO2
N 2.72 3.22 -3.50
C 1.90 2.60 -2.98
C 0.88 1.81 -2.29
C 1.48 1.05 -1.12
C 0.43 0.24 -0.38
O -0.74 0.28 -0.72
C 0.93 -0.58 0.74
C 0.20 -0.99 1.78
C -1.25 -0.72 2.03
C -2.14 -1.88 1.56
O -1.99 -2.16 0.18
H 0.43 1.12 -3.00
H 0.09 2.47 -1.95
H 1.95 1.73 -0.40
H 2.27 0.37 -1.45
H 1.99 -0.82 0.72
H 0.70 -1.58 2.54
H -1.42 -0.59 3.10
H -1.57 0.19 1.52
H -1.89 -2.79 2.10
H -3.18 -1.63 1.79
H -1.80 -1.33 -0.27

Vibrational wavenumbers, cm⁻¹: 31, 64, 82, 86, 124, 134, 188, 227, 276, 323, 362, 377, 462, 483, 500, 527, 600, 723, 759, 801, 853, 878, 939, 964, 1006, 1011, 1035, 1061, 1106, 1117, 1130, 1187, 1206, 1272, 1278, 1303, 1318, 1356, 1386, 1403, 1448, 1463, 1464, 1479, 1494, 1529, 1670, 1732, 2300, 3013, 3048, 3051, 3074, 3084, 3087, 3112, 3131, 3151, 3176, 3746
Zero-point energy: 4.909 eV
Entropy at 298.15 K (vibrations below 60 cm^-1 counted as 60): 454.2 J/(mol K)
Rotational constants (GHz): 3.248, 0.421, 0.393

ON1CCO[C@@H](C2CC2)C1, C7H13NO2:

23
C7H13NO2
O -2.78 -1.06 -1.36
N -1.39 -0.67 -1.34
C -1.31 0.63 -1.99
C 0.11 1.12 -1.88
O 0.50 1.26 -0.53
C 0.39 0.03 0.17
C 0.78 0.25 1.59
C 2.24 0.25 1.95
C 1.36 -0.90 2.37
C -1.03 -0.51 0.07
H -2.76 -1.89 -1.83
H -2.00 1.34 -1.52
H -1.59 0.50 -3.04
H 0.79 0.42 -2.39
H 0.22 2.10 -2.34
H 1.07 -0.70 -0.29
H 0.15 0.94 2.13
H 2.94 0.07 1.15
H 2.57 0.94 2.71
H 1.48 -1.84 1.85
H 1.09 -0.98 3.41
H -1.10 -1.48 0.56
H -1.72 0.18 0.57

Vibrational wavenumbers, cm⁻¹: 71, 112, 149, 193, 259, 284, 305, 357, 416, 425, 456, 480, 529, 620, 781, 833, 835, 867, 895, 927, 952, 979, 1000, 1013, 1053, 1076, 1090, 1116, 1130, 1136, 1151, 1202, 1207, 1217, 1226, 1249, 1272, 1294, 1314, 1355, 1369, 1375, 1392, 1416, 1457, 1475, 1492, 1500, 1511, 1523, 2971, 2994, 2999, 3009, 3103, 3106, 3119, 3144, 3151, 3170, 3231, 3245, 3832
Zero-point energy: 5.481 eV
Entropy at 298.15 K (vibrations below 60 cm^-1 counted as 60): 397.6 J/(mol K)
Rotational constants (GHz): 2.630, 0.854, 0.682

CN(C)c1cncnc1, C6H9N3:

18
C6H9N3
C 1.17 -0.24 -1.74
N 0.23 0.49 -0.91
C 0.48 1.91 -0.77
C -0.30 -0.18 0.18
C -0.25 -1.57 0.31
N -0.80 -2.22 1.34
C -1.40 -1.48 2.27
N -1.48 -0.15 2.27
C -0.92 0.49 1.24
H 2.05 -0.58 -1.18
H 0.70 -1.11 -2.19
H 1.50 0.41 -2.54
H 1.17 2.13 0.05
H -0.45 2.44 -0.59
H 0.90 2.28 -1.69
H 0.24 -2.19 -0.43
H -1.85 -2.00 3.10
H -0.99 1.57 1.27

Vibrational wavenumbers, cm⁻¹: 70, 128, 175, 192, 271, 287, 408, 425, 463, 520, 575, 629, 738, 793, 890, 947, 966, 972, 1042, 1086, 1134, 1139, 1162, 1208, 1218, 1221, 1297, 1381, 1391, 1452, 1469, 1472, 1490, 1499, 1512, 1517, 1536, 1591, 1627, 2987, 2992, 3092, 3093, 3138, 3146, 3195, 3196, 3201
Zero-point energy: 4.087 eV
Entropy at 298.15 K (vibrations below 60 cm^-1 counted as 60): 374.3 J/(mol K)
Rotational constants (GHz): 3.652, 1.275, 0.961

COc1cc2nscc2cc1C(C)C, C11H13NOS:

27
C11H13NOS
C 2.48 -2.17 -0.47
O 1.40 -1.53 0.20
C 0.88 -0.43 -0.40
C 1.33 0.07 -1.59
C 0.72 1.24 -2.11
N 1.07 1.82 -3.26
S 0.14 3.14 -3.48
C -0.77 3.00 -2.06
C -0.33 1.87 -1.38
C -0.77 1.32 -0.14
C -0.19 0.19 0.35
C -0.64 -0.48 1.63
C -1.48 -1.72 1.32
C -1.43 0.46 2.55
H 3.32 -1.49 -0.58
H 2.17 -2.54 -1.45
H 2.76 -3.01 0.17
H 2.14 -0.39 -2.15
H -1.54 3.70 -1.79
H -1.56 1.81 0.40
H 0.25 -0.80 2.16
H -0.93 -2.42 0.69
H -2.39 -1.44 0.80
H -1.75 -2.24 2.24
H -2.38 0.74 2.10
H -1.64 -0.05 3.49
H -0.87 1.36 2.77

Vibrational wavenumbers, cm⁻¹: 72, 79, 88, 146, 170, 204, 225, 243, 262, 287, 310, 346, 362, 391, 414, 450, 481, 508, 530, 594, 652, 721, 732, 749, 774, 775, 844, 845, 877, 886, 891, 919, 935, 978, 1058, 1094, 1121, 1150, 1177, 1183, 1201, 1223, 1245, 1275, 1290, 1326, 1340, 1382, 1399, 1417, 1427, 1475, 1494, 1497, 1505, 1511, 1514, 1519, 1523, 1545, 1560, 1677, 3027, 3032, 3034, 3055, 3098, 3102, 3109, 3117, 3132, 3159, 3203, 3233, 3242
Zero-point energy: 5.977 eV
Entropy at 298.15 K (vibrations below 60 cm^-1 counted as 60): 469.3 J/(mol K)
Rotational constants (GHz): 1.040, 0.417, 0.311

CN(C)[C@@H]1CO[C@@H](C(=O)N=[N+]=[N-])C1, C7H12N4O2:

25
C7H12N4O2
C 1.69 -1.31 -1.49
N 1.75 -0.08 -0.71
C 2.17 1.02 -1.57
C 0.45 0.22 -0.12
C 0.50 1.46 0.79
O -0.30 1.17 1.94
C -0.95 -0.06 1.76
C -2.32 0.14 1.12
O -2.65 1.10 0.48
N -3.15 -0.99 1.36
N -4.26 -0.88 0.80
N -5.28 -0.84 0.32
C -0.05 -0.86 0.82
H 2.66 -1.49 -1.94
H 0.94 -1.25 -2.29
H 1.45 -2.15 -0.85
H 1.46 1.19 -2.39
H 3.14 0.78 -2.00
H 2.27 1.93 -0.99
H -0.29 0.39 -0.92
H 0.11 2.35 0.30
H 1.52 1.64 1.12
H -1.09 -0.54 2.73
H 0.78 -1.27 1.39
H -0.58 -1.68 0.33

Vibrational wavenumbers, cm⁻¹: 36, 48, 65, 99, 129, 153, 181, 238, 262, 270, 296, 342, 367, 383, 455, 496, 508, 574, 595, 686, 716, 817, 871, 900, 937, 946, 964, 998, 1067, 1077, 1086, 1097, 1112, 1133, 1172, 1187, 1212, 1221, 1247, 1261, 1275, 1312, 1316, 1358, 1364, 1395, 1420, 1444, 1474, 1494, 1499, 1502, 1511, 1519, 1524, 1782, 2211, 2931, 2940, 2946, 3053, 3068, 3086, 3088, 3099, 3110, 3130, 3132, 3136
Zero-point energy: 5.537 eV
Entropy at 298.15 K (vibrations below 60 cm^-1 counted as 60): 472.4 J/(mol K)
Rotational constants (GHz): 1.593, 0.429, 0.393